Deprotonation enthalpies (calculated, isolated molecules, 298.15 K, ±0.6 kcal/mol):

**COC(=O)CNC(=O)C(CSC)C(C)C**

ion formed	atom	deprotonation enthalpy (kcal/mol)
COC(=O)C[N-]C(=O)C(CSC)C(C)C	N	350.2
COC(=O)[CH-]NC(=O)C(CSC)C(C)C	C	356.5
COC(=O)CNC(=O)[C-](CSC)C(C)C	C	363.9

**COC(CBr)C(=O)NCCl**

ion formed	atom	deprotonation enthalpy (kcal/mol)
COC(CBr)C(=O)[N-]CCl	N	340.8